Dissociation curves, calculated (gas phase, molecules kept rigid in the shapes that they have in contact, zero with the same shapes far apart, ±0.1 kcal/mol)

C#CCCCCl and hydrogen chloride (Cl), Cl···Cl

distance (Å): interaction energy (kcal/mol)
3.19: -1.5
3.39: -3.6
3.59: -4.1
3.79: -3.8
3.99: -3.3
4.29: -2.5
4.59: -1.8
5.09: -1.0
5.59: -0.6
6.59: -0.2
7.59: -0.1
9.59: 0.0

COC(=S)CCl and fluorobenzene (Fc1ccccc1), Cl···C

3.43: -2.8
3.63: -5.3
3.83: -5.9
4.03: -5.6
4.23: -4.9
4.53: -3.8
4.83: -2.9
5.33: -1.8
5.83: -1.1
6.83: -0.5
7.83: -0.3
9.83: -0.1

C=CC[SiH2]CO and methanethiol (CS), H···S

2.01: -1.9
2.21: -4.4
2.41: -5.0
2.61: -4.7
2.81: -4.0
3.11: -3.1
3.41: -2.2
3.91: -1.3
4.41: -0.8
5.41: -0.4
6.41: -0.2
8.41: -0.1

C[SiH2]C(=O)O and fluoromethane (CF), H···F

1.44: -1.0
1.64: -5.5
1.84: -6.5
2.04: -6.0
2.24: -5.1
2.54: -3.8
2.84: -2.8
3.34: -1.7
3.84: -1.0
4.84: -0.5
5.84: -0.2
7.84: -0.1

methyl formate (COC=O) and aniline (Nc1ccccc1), C···C

3.02: -3.0
3.22: -4.9
3.42: -5.4
3.62: -5.1
3.82: -4.5
4.12: -3.6
4.42: -2.7
4.92: -1.7
5.42: -1.1
6.42: -0.5
7.42: -0.3
9.42: -0.1

C[C@@H](Cl)CCO and chlorobenzene (Clc1ccccc1), H···Cl

2.11: -2.6
2.31: -4.8
2.51: -5.3
2.71: -5.0
2.91: -4.4
3.21: -3.4
3.51: -2.5
4.01: -1.5
4.51: -0.9
5.51: -0.4
6.51: -0.2
8.51: -0.1